Electron affinities of radicals (calculated, isolated molecules, 298.15 K, ±0.5 kcal/mol)

radical: anion | electron affinity (kcal/mol)
[O]B(O)C1CCSCO1: [O-]B(O)C1CCSCO1 | 75.9